Bonds broken and formed, calculated (isolated molecules, 298.15 K, bond dissociation enthalpies in kcal/mol, from a machine-learned potential, ±0.5 kcal/mol)

COC(=O)c1ccncc1C=O + ammonia (N) -> methylamine (CN) + O=Cc1cnccc1C(=O)O
Broken: C-O in COC(=O)c1ccncc1C=O 88.7, N-H in ammonia (N) 107.2
Formed: C-N in methylamine (CN) 84.2, O-H in O=Cc1cnccc1C(=O)O 110.0
ΔH = 195.9 - 194.2 = 1.7 kcal/mol

CC(=O)OC1CCCC(Cl)N1 + hydrogen ([H][H]) -> CC(=O)OC1CCCCN1 + hydrogen chloride (Cl)
Broken: C-Cl in CC(=O)OC1CCCC(Cl)N1 79.0, H-H in hydrogen ([H][H]) 104.1
Formed: C-H in CC(=O)OC1CCCCN1 92.6, Cl-H in hydrogen chloride (Cl) 103.0
ΔH = 183.1 - 195.6 = -12.5 kcal/mol

OC=CC=NCO + hydrogen chloride (Cl) -> OCCl + N=CC=CO
Broken: C-N in OC=CC=NCO 79.4, Cl-H in hydrogen chloride (Cl) 103.0
Formed: C-Cl in OCCl 83.2, N-H in N=CC=CO 95.2
ΔH = 182.4 - 178.4 = 4.0 kcal/mol